Conformers (calculated, isolated molecules, atoms numbered as in the SMILES, hydrogens last, ±0.004 eV)

COC/C=C\F:

conformer: shape | energy above the lowest (eV)
1: C1-O2-C3-C4 72°; O2-C3-C4-C5 -119° | 0.000
2: C1-O2-C3-C4 -180°; O2-C3-C4-C5 -130° | 0.012
3: C1-O2-C3-C4 -72°; O2-C3-C4-C5 -118° | 0.067
4: C1-O2-C3-C4 -72°; O2-C3-C4-C5 -17° | 0.125
5: C1-O2-C3-C4 179°; O2-C3-C4-C5 0° | 0.155

COC/C=C/O:

1: C1-O2-C3-C4 72°; O2-C3-C4-C5 -116°; C4-C5-O6-H14 0° | 0.000
2: C1-O2-C3-C4 -177°; O2-C3-C4-C5 -115°; C4-C5-O6-H14 -1° | 0.014
3: C1-O2-C3-C4 -179°; O2-C3-C4-C5 0°; C4-C5-O6-H14 0° | 0.052
4: C1-O2-C3-C4 70°; O2-C3-C4-C5 -117°; C4-C5-O6-H14 -180° | 0.057
5: C1-O2-C3-C4 177°; O2-C3-C4-C5 116°; C4-C5-O6-H14 178° | 0.072

COC/C=C\O:

1: C1-O2-C3-C4 73°; O2-C3-C4-C5 33°; C4-C5-O6-H14 -6°; hydrogen bond O6-H···O2 1.89 Å | 0.000
2: C1-O2-C3-C4 -180°; O2-C3-C4-C5 -1°; C4-C5-O6-H14 0°; hydrogen bond O6-H···O2 1.84 Å | 0.007
3: C1-O2-C3-C4 68°; O2-C3-C4-C5 -108°; C4-C5-O6-H14 1° | 0.160
4: C1-O2-C3-C4 71°; O2-C3-C4-C5 -117°; C4-C5-O6-H14 178° | 0.181
5: C1-O2-C3-C4 176°; O2-C3-C4-C5 115°; C4-C5-O6-H14 -2° | 0.185